Computed electron affinities of radicals (gas phase, 298.15 K, machine-learned potential, ±1.6 kJ/mol)

| radical | anion | electron affinity (kJ/mol) |
| --- | --- | --- |
| CC(C)[S] | CC(C)[S-] | 198 |